Proton affinities of SC1CCCCC1S, computed (gas phase, 298.15 K, from a machine-learned potential, ±0.5 kcal/mol)

ion formed: atom, proton affinity (kcal/mol)
SC1CCCCC1[SH2+]: S, 196.8